Calculated vibrations (gas phase, harmonic):

CC(=O)N[C@H](C)CCC1CC1, C9H17NO:

Harmonic vibrations (cm^-1): 31, 40, 50, 59, 89, 133, 149, 188, 236, 263, 295, 368, 380, 408, 457, 482, 497, 615, 646, 764, 782, 822, 838, 888, 912, 953, 957, 988, 997, 1020, 1046, 1059, 1071, 1074, 1093, 1135, 1143, 1176, 1202, 1205, 1227, 1245, 1278, 1288, 1331, 1354, 1384, 1402, 1406, 1412, 1433, 1473, 1478, 1486, 1492, 1498, 1504, 1508, 1519, 1549, 1743, 3006, 3024, 3033, 3055, 3056, 3069, 3079, 3111, 3131, 3135, 3137, 3145, 3151, 3153, 3225, 3239, 3639
Zero-point energy: 157.1 kcal/mol
Entropy at 298.15 K (vibrations below 60 cm^-1 counted as 60): 481.2 J/(mol K)
Rotational constants (GHz): 1.782, 0.492, 0.429

CC(=O)N[C@H](C)CCF, C6H12FNO:

Harmonic vibrations (cm^-1): 50, 55, 67, 104, 122, 198, 242, 288, 314, 380, 434, 455, 491, 577, 617, 652, 820, 859, 914, 978, 996, 1006, 1034, 1055, 1060, 1124, 1166, 1195, 1268, 1273, 1304, 1360, 1392, 1394, 1409, 1416, 1434, 1469, 1479, 1492, 1498, 1511, 1531, 1555, 1740, 3037, 3044, 3056, 3074, 3080, 3095, 3114, 3129, 3135, 3136, 3156, 3650
Zero-point energy: 113.6 kcal/mol
Entropy at 298.15 K (vibrations below 60 cm^-1 counted as 60): 428.7 J/(mol K)
Rotational constants (GHz): 2.544, 0.982, 0.803

CC(=O)N[C@H](C)CCS, C6H13NOS:

Harmonic vibrations (cm^-1): 34, 49, 68, 106, 140, 186, 208, 231, 259, 280, 381, 410, 423, 470, 525, 644, 654, 678, 756, 848, 875, 925, 960, 999, 1020, 1052, 1059, 1129, 1139, 1180, 1221, 1258, 1300, 1320, 1338, 1396, 1404, 1407, 1418, 1475, 1479, 1480, 1493, 1497, 1516, 1560, 1738, 2698, 3038, 3045, 3057, 3072, 3075, 3102, 3120, 3125, 3138, 3142, 3151, 3660
Zero-point energy: 117.8 kcal/mol
Entropy at 298.15 K (vibrations below 60 cm^-1 counted as 60): 445.3 J/(mol K)
Rotational constants (GHz): 1.822, 0.867, 0.717

CC(=O)NCC[C@H](C)Br, C6H12BrNO:

Harmonic vibrations (cm^-1): 24, 43, 54, 77, 142, 172, 251, 276, 291, 333, 365, 417, 434, 524, 558, 629, 662, 802, 874, 911, 982, 998, 1024, 1060, 1077, 1109, 1152, 1162, 1212, 1279, 1294, 1307, 1348, 1400, 1406, 1416, 1418, 1475, 1480, 1482, 1494, 1495, 1504, 1555, 1742, 3036, 3040, 3057, 3075, 3088, 3108, 3120, 3132, 3141, 3142, 3147, 3663
Zero-point energy: 112.2 kcal/mol
Entropy at 298.15 K (vibrations below 60 cm^-1 counted as 60): 448.3 J/(mol K)
Rotational constants (GHz): 1.980, 0.530, 0.487

CC(=O)NCCC(C)C, C7H15NO:

Harmonic vibrations (cm^-1): 39, 48, 71, 85, 146, 200, 235, 252, 317, 334, 384, 414, 435, 444, 530, 617, 636, 776, 853, 889, 936, 941, 976, 994, 1018, 1045, 1059, 1125, 1164, 1177, 1204, 1256, 1285, 1299, 1347, 1370, 1401, 1404, 1406, 1410, 1424, 1478, 1480, 1490, 1495, 1496, 1503, 1511, 1527, 1564, 1745, 3008, 3020, 3023, 3028, 3051, 3057, 3059, 3094, 3099, 3109, 3127, 3134, 3143, 3146, 3656
Zero-point energy: 135.8 kcal/mol
Entropy at 298.15 K (vibrations below 60 cm^-1 counted as 60): 437.4 J/(mol K)
Rotational constants (GHz): 2.595, 0.886, 0.837